Geometry and vibrations (calculated, gas phase, Å, at the energy minimum)

C=CC[C@H]1CC[C@@H](CC#N)CC1, C11H17N

29
C=CC[C@H]1CC[C@@H](CC#N)CC1 C11H17N
H 1.8220 3.2396 0.2047
N 0.6815 -3.3368 1.6349
H -2.6189 -0.9601 0.8604
H -0.6829 -3.4201 -1.1925
C -1.7116 0.9082 0.2744
C 0.2351 -0.8111 -1.0908
H -1.9854 -3.2613 -0.0187
H 0.5660 -1.3481 -1.9828
H 0.8787 0.5348 1.3288
H -0.5382 2.5110 -0.5163
H 4.0121 2.2113 0.3304
H 3.2626 0.6530 0.9835
H -1.8238 -1.2685 -1.4381
H 0.1858 2.0774 1.7909
C -1.0107 -2.8690 -0.3105
C -1.1042 -1.3701 -0.6186
H -2.4530 1.0682 -0.5141
C 1.9178 2.2209 0.5690
C 0.6472 1.5353 0.9599
C -0.0678 -3.1488 0.7745
H 0.9902 -0.9918 -0.3208
C 0.1416 0.6820 -1.3891
H -0.5451 0.8339 -2.2269
C -1.6319 -0.5852 0.5792
H -2.0641 1.4488 1.1549
H -0.9762 -0.7590 1.4366
C -0.3705 1.4804 -0.1885
H 1.1161 1.0583 -1.7022
C 3.1277 1.6665 0.6277

Frequencies (harmonic, cm-1): 35, 67, 76, 90, 147, 186, 248, 267, 288, 344, 370, 389, 404, 433, 440, 475, 604, 630, 686, 792, 797, 826, 869, 894, 916, 937, 938, 962, 973, 989, 1001, 1022, 1050, 1080, 1096, 1107, 1112, 1170, 1178, 1192, 1247, 1264, 1271, 1293, 1307, 1317, 1325, 1346, 1358, 1370, 1385, 1390, 1399, 1400, 1419, 1459, 1476, 1484, 1489, 1497, 1502, 1511, 1694, 2294, 3012, 3013, 3020, 3020, 3027, 3029, 3032, 3057, 3066, 3070, 3075, 3083, 3086, 3103, 3133, 3143, 3233
Zero-point energy: 162.7 kcal/mol
Entropy at 298.15 K (vibrations below 60 cm^-1 counted as 60): 455.5 J/(mol K)
Rotational constants (GHz): 1.287, 0.630, 0.521

C=CC[C@H]1CC[C@@H](CC(C)=O)CC1, C12H20O

33
C=CC[C@H]1CC[C@@H](CC(C)=O)CC1 C12H20O
H -2.0513 1.4643 -1.0390
O -1.7564 -0.7105 3.4387
C 0.0702 -0.1335 4.8489
H 0.5517 2.1950 -4.7278
H 0.4115 0.9014 4.7976
C -1.6165 0.4996 -0.7684
C 0.3742 1.1359 -2.1954
H -0.7850 -2.0466 -1.3949
H 1.9892 -0.0142 -3.1785
C -0.9547 0.5884 0.6042
H -0.1688 2.0523 -2.4388
H 0.9463 -0.7524 5.0421
C 0.3739 -0.6441 2.3543
H 1.0827 0.1903 2.3734
H -1.1088 -1.4856 1.0817
H 0.9737 -1.5423 2.5425
H -0.1838 1.3663 0.5995
C -0.3123 -0.7391 1.0022
H -1.2235 -0.1394 -2.7752
H 1.9107 1.0945 -5.3256
H 1.5127 -0.4978 -0.1126
C -0.5655 -0.5110 3.5349
C -0.0028 -1.2835 -1.4419
H -1.6940 0.8773 1.3516
H 0.7108 -1.6187 -2.1958
H 0.9826 1.3562 -1.3151
H -2.4434 -0.2138 -0.7088
H 1.0866 -2.1687 0.1945
C -0.6493 0.0393 -1.8619
H -0.6499 -0.2382 5.6539
C 0.6693 -1.1956 -0.0750
C 1.2447 1.3879 -4.5270
C 1.2750 0.7865 -3.3382

Frequencies (harmonic, cm-1): 37, 40, 48, 73, 104, 116, 134, 198, 233, 280, 302, 304, 360, 392, 426, 440, 471, 474, 502, 606, 629, 654, 789, 799, 804, 838, 860, 911, 933, 935, 942, 955, 968, 987, 1005, 1023, 1026, 1059, 1084, 1108, 1114, 1128, 1157, 1186, 1187, 1205, 1232, 1256, 1287, 1295, 1302, 1316, 1326, 1344, 1367, 1373, 1384, 1390, 1390, 1396, 1405, 1419, 1453, 1458, 1474, 1484, 1487, 1489, 1498, 1501, 1509, 1692, 1775, 3007, 3009, 3011, 3018, 3023, 3029, 3032, 3035, 3042, 3049, 3061, 3068, 3074, 3078, 3088, 3112, 3138, 3149, 3163, 3233
Zero-point energy: 186.6 kcal/mol
Entropy at 298.15 K (vibrations below 60 cm^-1 counted as 60): 496.2 J/(mol K)
Rotational constants (GHz): 2.059, 0.321, 0.313

C=CC[C@H]1CC[C@H](CC(C)=O)CC1, C12H20O

33
C=CC[C@H]1CC[C@H](CC(C)=O)CC1 C12H20O
C -1.0582 -0.1519 1.2448
H -1.7786 -0.9103 0.9171
H -3.2397 4.1679 1.2984
H 4.5922 -1.6123 -1.8545
C 2.5578 -2.2248 -1.6536
H -2.7187 2.4696 -0.3141
H 2.8936 -0.8477 -0.0585
H -3.6329 3.6875 3.0388
C -3.3303 3.3897 2.0454
H -0.8871 1.6495 -1.6917
C 2.1617 -1.6178 -0.3238
C -0.8071 0.7548 -1.0704
H -1.5119 0.0226 -1.4797
H 0.8588 -0.0549 -2.1784
H 0.4236 -1.6262 1.7849
C -3.0821 2.1154 1.7451
H -3.3234 0.8576 0.0420
O 1.7488 -2.4601 -2.5242
C 0.6043 0.1854 -1.1460
C 0.3508 -0.7300 1.1641
H 1.0625 -0.0041 1.5733
C 0.7499 -1.0578 -0.2720
H -1.2983 0.0871 2.2820
C 4.0218 -2.5417 -1.8268
H 2.2879 -2.4097 0.4236
H -3.1910 1.3663 2.5215
C -2.6445 1.6411 0.3945
H -0.5439 1.8620 0.7409
H 4.1762 -3.0920 -2.7495
H 1.3181 0.9421 -0.7991
H 0.0690 -1.8224 -0.6585
C -1.2180 1.0839 0.3622
H 4.3890 -3.1187 -0.9779

Frequencies (harmonic, cm-1): 36, 47, 51, 84, 90, 113, 150, 180, 232, 246, 276, 301, 362, 382, 418, 440, 463, 474, 476, 563, 622, 673, 790, 801, 808, 842, 864, 914, 927, 934, 944, 963, 976, 988, 1021, 1026, 1042, 1073, 1085, 1096, 1128, 1139, 1158, 1180, 1191, 1224, 1244, 1259, 1283, 1291, 1311, 1320, 1324, 1343, 1349, 1363, 1382, 1389, 1393, 1399, 1405, 1420, 1454, 1458, 1474, 1484, 1486, 1488, 1491, 1495, 1505, 1692, 1774, 2994, 2999, 3003, 3008, 3009, 3009, 3017, 3030, 3042, 3049, 3060, 3061, 3067, 3075, 3089, 3112, 3140, 3153, 3162, 3233
Zero-point energy: 186.4 kcal/mol
Entropy at 298.15 K (vibrations below 60 cm^-1 counted as 60): 498.6 J/(mol K)
Rotational constants (GHz): 2.605, 0.290, 0.276

C=CC[C@H]1CC[C@H](CCO)CC1, C11H20O

32
C=CC[C@H]1CC[C@H](CCO)CC1 C11H20O
H -1.9336 2.2935 1.4216
H 3.4957 -1.9245 1.3724
H -1.2411 0.8896 -1.1908
H 1.0669 -0.9538 1.4809
H 1.2165 0.1151 -1.3592
H -4.0616 2.8460 0.3574
H -1.6721 3.0966 -0.1138
C 1.2878 0.2480 -0.2735
C 0.3464 1.3651 0.1605
C -0.5251 -1.4208 0.1330
C 3.2870 -2.0105 0.3101
C -1.4695 -0.3029 0.5622
H -0.7854 -2.3513 0.6428
C -2.0237 2.1623 0.3380
C -1.1162 1.0213 -0.1106
H -1.4110 -0.1726 1.6493
H -3.3935 2.5339 -1.8598
C 0.9372 -1.0764 0.3976
O -3.7247 1.7699 -1.3840
H 5.3150 -1.7823 -0.2232
H -3.8992 1.1016 0.4985
H 1.4940 -3.1466 0.3695
H 0.6078 2.2964 -0.3476
H -2.4969 -0.5852 0.3288
H -0.6518 -1.6032 -0.9399
C 4.2970 -1.9264 -0.5547
H 0.4719 1.5472 1.2342
H 1.7728 -2.3138 -1.1541
C 1.8535 -2.2102 -0.0683
H 4.1263 -2.0033 -1.6208
H 2.3236 0.5161 -0.0591
C -3.4938 1.9812 0.0026

Frequencies (harmonic, cm-1): 32, 49, 70, 87, 127, 167, 208, 229, 251, 274, 309, 329, 379, 413, 437, 452, 468, 533, 568, 658, 772, 798, 825, 872, 907, 916, 932, 934, 937, 975, 984, 1019, 1030, 1045, 1068, 1077, 1085, 1112, 1113, 1141, 1147, 1175, 1205, 1235, 1246, 1264, 1283, 1298, 1309, 1323, 1329, 1343, 1350, 1363, 1371, 1389, 1392, 1399, 1406, 1416, 1424, 1458, 1478, 1483, 1487, 1490, 1495, 1504, 1523, 1693, 2984, 2998, 2999, 3001, 3007, 3009, 3013, 3020, 3022, 3045, 3057, 3059, 3063, 3076, 3077, 3108, 3133, 3144, 3234, 3837
Zero-point energy: 184.1 kcal/mol
Entropy at 298.15 K (vibrations below 60 cm^-1 counted as 60): 474.5 J/(mol K)
Rotational constants (GHz): 2.541, 0.360, 0.343

C=CC[C@H]1CC[C@H](COC)CC1, C11H20O

32
C=CC[C@H]1CC[C@H](COC)CC1 C11H20O
C 0.6054 -1.1757 0.4287
H 0.3648 -5.1718 0.4439
H 1.5870 -4.8487 1.6925
O 1.4264 -3.4087 0.2122
H 0.7331 -2.6487 1.9973
H -0.8925 1.8088 1.3729
H -2.5118 3.4301 -0.6768
C -0.2318 1.1794 0.7751
H -1.6263 0.9662 -0.8324
H -1.8767 5.3655 0.6392
H 0.5337 3.1074 -1.0262
C -0.5879 1.2983 -0.7043
C -0.2925 -0.2646 1.2605
H -0.0103 -0.3177 2.3144
C 0.2413 -1.0659 -1.0483
H -0.7774 -1.4476 -1.1839
H 2.0934 -5.3085 0.0517
H -1.3249 -0.6250 1.1901
H 0.0244 0.4367 -2.5847
C -1.4605 3.6676 -0.5422
H 0.7838 1.5659 0.9179
C 0.3056 0.3782 -1.5309
H -0.0898 4.9985 0.3416
H -0.6487 2.7518 -2.2786
H 0.9005 -1.7001 -1.6400
C 1.3590 -4.7514 0.6262
C -1.1276 4.7328 0.1854
C -0.4835 2.7434 -1.1969
H -0.5103 -2.9817 0.7783
H 1.6440 -0.8497 0.5542
C 0.5120 -2.6026 0.9225
H 1.3381 0.7376 -1.4597

Frequencies (harmonic, cm-1): 41, 66, 81, 89, 101, 150, 178, 227, 238, 266, 275, 341, 365, 408, 424, 453, 473, 494, 601, 661, 795, 807, 848, 907, 914, 932, 937, 962, 974, 988, 1019, 1030, 1044, 1069, 1080, 1086, 1131, 1141, 1166, 1181, 1185, 1198, 1227, 1235, 1251, 1266, 1282, 1291, 1310, 1324, 1325, 1343, 1346, 1362, 1388, 1391, 1403, 1411, 1430, 1458, 1481, 1483, 1488, 1491, 1497, 1499, 1506, 1511, 1525, 1693, 2956, 2986, 2991, 2992, 3002, 3004, 3009, 3010, 3014, 3022, 3045, 3058, 3063, 3065, 3079, 3094, 3132, 3138, 3143, 3233
Zero-point energy: 183.8 kcal/mol
Entropy at 298.15 K (vibrations below 60 cm^-1 counted as 60): 476.8 J/(mol K)
Rotational constants (GHz): 3.089, 0.341, 0.319

C=CC[C@H]1CC[C@@H](P(C)C)CC1, C11H21P

33
C=CC[C@H]1CC[C@@H](P(C)C)CC1 C11H21P
H 0.1707 1.0519 2.3525
C -1.3599 0.9239 0.0352
H 1.9719 0.8928 -0.9358
H 3.1393 -1.0460 -1.4313
P 1.5581 -1.7729 0.2839
C -1.2008 -0.0910 1.1637
H 2.5213 -3.5547 1.6099
C 0.1380 0.0651 1.8790
H 3.6241 -2.5673 -0.6944
C 1.3284 -0.0391 0.9192
C 3.2172 -1.5783 -0.4851
H -0.2352 -0.1674 -1.4246
C -3.1855 1.6084 -2.9768
H -3.0401 2.8290 -1.2908
C 2.0934 -2.5809 1.8469
H 2.8412 -1.9856 2.3753
C -2.7041 0.7416 -0.6729
C 1.1503 0.9690 -0.2214
H -0.2808 1.5616 -1.7232
H -3.4944 0.7340 0.0840
C -2.9947 1.8138 -1.6745
H -2.7215 -0.2352 -1.1642
H -3.1438 0.6117 -3.3971
H 1.2047 1.9760 0.2054
H -2.0181 0.0212 1.8800
H -1.3390 1.9287 0.4779
H 3.9076 -1.0435 0.1707
H 1.2408 -2.7460 2.5032
H 2.2451 0.2067 1.4677
H -3.3906 2.4256 -3.6533
C -0.1886 0.8113 -0.9364
H -1.2804 -1.0980 0.7430
H 0.2257 -0.6664 2.6843

Frequencies (harmonic, cm-1): 31, 44, 72, 89, 150, 159, 195, 203, 219, 242, 244, 276, 332, 338, 351, 400, 436, 463, 480, 571, 652, 690, 720, 726, 798, 812, 826, 866, 878, 909, 913, 927, 933, 949, 963, 964, 994, 1021, 1048, 1059, 1088, 1102, 1116, 1144, 1160, 1203, 1219, 1254, 1288, 1304, 1312, 1313, 1324, 1327, 1329, 1347, 1362, 1372, 1388, 1395, 1409, 1458, 1465, 1469, 1475, 1482, 1483, 1489, 1493, 1497, 1507, 1694, 2981, 2993, 3010, 3012, 3016, 3019, 3019, 3021, 3023, 3059, 3066, 3070, 3071, 3080, 3108, 3109, 3128, 3128, 3131, 3143, 3232
Zero-point energy: 186.7 kcal/mol
Entropy at 298.15 K (vibrations below 60 cm^-1 counted as 60): 493.9 J/(mol K)
Rotational constants (GHz): 1.620, 0.396, 0.366